Geometry, calculated (isolated molecules, Å, at the energy minimum)

CC(=O)O/C=N\OC(=O)CS(C)(=O)=O, C6H9NO6S:

23
C6H9NO6S
S 0.119 0.399 2.279
H 2.023 1.397 1.411
H -2.308 0.442 -0.663
N 2.106 -0.045 -2.121
O 1.279 -1.446 -0.037
C -2.449 0.780 -1.686
O 2.089 0.526 -0.803
O -0.840 0.797 1.290
C -1.386 0.208 -2.558
C 0.934 -0.051 -2.615
H 0.798 -0.432 -3.616
H -3.421 0.500 -2.074
H -1.201 -1.272 3.146
C -0.199 -1.275 2.723
H 2.407 -0.176 2.153
C 1.661 -0.324 0.147
H -0.146 -1.891 1.831
O -1.504 -0.332 -3.615
H 0.527 -1.584 3.470
C 1.725 0.354 1.492
O -0.147 0.396 -1.952
H -2.348 1.864 -1.679
O 0.281 1.169 3.475

Rotational constants (GHz): 0.999, 0.413, 0.335

CC(=O)O/C=N/OC(=O)Cc1ccccc1, C11H11NO4:

27
C11H11NO4
C -1.888 5.563 0.294
H 2.128 -1.525 -1.494
H -2.889 5.150 0.177
H -0.336 -3.489 1.396
H 0.526 2.480 -0.283
C 0.677 -0.647 1.752
O 0.745 0.495 0.997
H -1.453 -4.750 -0.411
C 0.977 -2.432 0.070
N -0.199 1.465 1.406
H -1.765 5.835 1.339
H 1.925 -2.320 1.997
C 1.643 -1.656 1.182
O -0.967 3.465 0.803
C -0.291 -3.849 -1.976
O -0.057 -0.817 2.676
H 1.013 -2.780 -3.305
H -1.763 6.427 -0.346
C -0.038 -3.342 0.366
H 2.529 -1.148 0.808
O -0.115 4.553 -0.992
C -0.885 4.521 -0.077
C 1.345 -2.234 -1.258
C 0.716 -2.940 -2.278
C -0.668 -4.047 -0.652
C -0.129 2.422 0.576
H -0.781 -4.399 -2.767

Rotational constants (GHz): 0.993, 0.209, 0.189

CC(=O)O/C=N\OC(=O)Cc1ccccc1, C11H11NO4:

27
C11H11NO4
C 2.573 -1.997 0.031
H 1.307 -1.911 2.452
C -3.718 1.886 -0.478
H 1.606 1.189 0.636
C -3.232 3.270 -0.200
O -4.749 1.573 -0.993
H 0.654 -0.273 2.248
C 2.133 0.361 0.179
H 3.994 -2.595 -1.457
C 3.035 0.596 -0.854
C 3.474 -1.765 -1.001
C 1.898 -0.934 0.631
O -0.574 -2.981 1.050
C 3.708 -0.467 -1.445
H -3.992 3.983 -0.496
C -3.075 -0.342 -0.263
C -0.350 -1.815 1.162
H -3.004 3.371 0.859
H 2.384 -3.007 0.371
H -3.996 -0.568 -0.776
H 3.213 1.606 -1.194
C 0.903 -1.199 1.736
H -2.312 3.445 -0.754
H 4.409 -0.286 -2.247
O -2.779 0.968 -0.048
N -2.328 -1.301 0.101
O -1.181 -0.805 0.748

Rotational constants (GHz): 0.866, 0.256, 0.216

CC(=O)O/C=N\OC(C)=O, C5H7NO4:

17
C5H7NO4
C 0.770 0.519 -0.491
O 2.298 -0.728 -2.254
O 0.575 -0.790 -0.783
H 1.161 -3.314 -0.981
H -0.423 2.554 2.473
H -1.524 2.993 1.188
H 1.565 1.037 -1.004
H 0.039 -2.856 -2.251
O -0.909 0.322 0.917
O -2.557 0.310 2.359
C -1.705 0.966 1.839
N 0.067 1.157 0.352
C -1.436 2.416 2.105
C 1.426 -1.346 -1.719
H -2.159 2.751 2.840
C 1.074 -2.781 -1.926
H 1.739 -3.210 -2.666

Rotational constants (GHz): 3.793, 0.567, 0.496

CC(=O)OCC(=O)O/N=C/C(N)=O, C6H8N2O5:

21
C6H8N2O5
H 0.939 2.412 -2.816
N 0.947 3.411 -2.720
H -0.609 -4.399 -0.142
C 0.747 3.982 -1.516
C 0.391 -0.302 0.331
O 0.723 5.179 -1.305
C 0.245 -0.988 1.673
C -1.232 -4.180 0.724
H 1.074 4.005 -3.518
H -0.583 -0.540 2.218
C -1.155 -2.714 1.003
H 0.365 3.451 0.602
O 0.506 -0.833 -0.726
O 0.064 -2.377 1.498
H -0.845 -4.747 1.567
O 0.395 1.051 0.557
H 1.166 -0.864 2.236
H -2.259 -4.453 0.514
N 0.599 1.782 -0.622
O -2.025 -1.905 0.822
C 0.546 3.029 -0.379

Rotational constants (GHz): 2.724, 0.274, 0.267

CC(=O)OCC(=O)O/N=C/Oc1ccccc1, C11H11NO5:

28
C11H11NO5
H 0.772 0.892 1.090
H 2.055 -2.575 4.831
H -1.011 2.775 -2.772
C -0.604 1.789 -2.944
H 3.128 -1.328 4.137
C 1.111 0.322 -3.793
C -2.614 0.838 -0.601
O 0.390 -2.252 2.897
O -2.567 0.864 -1.937
C 2.111 -1.567 4.438
H 1.812 -0.852 5.203
O 1.343 -0.228 2.671
N -1.572 0.659 0.107
O -1.962 0.704 1.472
H 0.261 -0.798 0.992
C -1.309 0.675 -2.524
H -1.422 -1.455 -2.383
C -0.930 0.407 2.310
H 0.763 -1.781 -3.528
H 2.058 0.184 -4.293
C -0.839 -0.612 -2.724
C 1.182 -1.431 3.274
C 0.394 0.049 1.659
C 0.616 1.605 -3.585
O -1.119 0.450 3.487
C 0.383 -0.783 -3.363
H -3.607 0.985 -0.199
H 1.177 2.465 -3.923

Rotational constants (GHz): 0.795, 0.237, 0.202